Computed isomers of C13H15NO (isolated molecules, 298.15 K, ±0.2 kcal/mol)

| isomer | relative enthalpy (kcal/mol) |
| --- | --- |
| N#C[C@H]1CC[C@H](Oc2ccccc2)CC1 | 0.2 |
| N#C[C@H]1CC[C@@H](Oc2ccccc2)CC1 | 0.0 |